Relaxed molecules: computed positions (Å); atoms in no particular order

atom x y z
H1 0.452 1.901 -1.219
H2 -3.146 1.512 0.264
C3 0.867 0.309 0.163
H4 2.215 -0.962 2.030
C5 -2.075 1.682 0.181
N6 2.491 -4.128 1.469
S7 -1.526 0.603 -1.099
O8 1.092 1.054 1.093
H9 0.798 -1.785 -0.569
C10 1.873 -1.627 1.249
H11 -1.873 2.708 -0.112
C12 1.163 -1.146 0.221
C13 0.247 0.839 -1.110
H14 0.576 0.294 -1.994
H15 -1.573 1.429 1.110
O16 -1.758 -0.751 -0.688
C17 2.206 -3.010 1.362
O18 -2.029 1.079 -2.349

SMILES: CS(=O)(=O)CC(=O)/C=C/C#N

atom x y z
O1 -2.203 0.276 0.438
C2 0.262 0.351 1.769
H3 -0.015 -1.735 -2.794
C4 -1.285 -0.790 -1.494
H5 3.352 2.437 1.806
H6 0.762 -0.608 -0.090
C7 1.467 1.181 1.789
H8 -1.956 -0.156 -2.074
N9 0.026 -1.006 -2.098
H10 -1.782 -1.753 -1.375
C11 -1.208 -0.176 -0.105
H12 -0.616 0.940 2.029
N13 0.019 -0.199 0.454
H14 0.348 -0.169 -2.565
C15 2.472 1.845 1.796
H16 0.356 -0.442 2.513

SMILES: C#CCNC(=O)CN